## Computed bonds broken and formed (isolated molecules, 298.15 K, bond dissociation enthalpies in kJ/mol, from a machine-learned potential, ±1.8 kJ/mol)

CS(=O)C#CCF + [H][H] → F + CC#CS(C)=O
Broken: F-C in CS(=O)C#CCF 401.1, H-H in [H][H] 435.4
Formed: F-H in F 570.3, C-H in CC#CS(C)=O 378.8
ΔH = 836.5 - 949.1 = -112.6 kJ/mol